Reaction enthalpies from bond strengths (computed, gas phase, 298.15 K, bond dissociation enthalpies in kJ/mol, ±1.8 kJ/mol):

CCC(=O)O + O -> CCO + O=CO
Broken: C-C in CCC(=O)O 388.8, O-H in O 496.4
Formed: C-O in CCO 392.7, C-H in O=CO 411.6
ΔH = 885.2 - 804.3 = 80.9 kJ/mol